**Calculated bond dissociation enthalpies (gas phase, 298.15 K, ±2 kJ/mol)**

CCC(Br)c1ccc([N+](=O)[O-])cc1:

bond: radicals formed | bond dissociation enthalpy (kJ/mol)
C-Br: CC[CH]c1ccc([N+](=O)[O-])cc1 + bromine atom, [Br] | 242
C-N: CCC(Br)c1cc[c]cc1 + O=[N+][O-] | 308
C-C: ethyl radical, [CH2]C + O=[N+]([O-])c1ccc([CH]Br)cc1 | 324
C-H: CC[C](Br)c1ccc([N+](=O)[O-])cc1 + hydrogen atom, [H] | 363
C-C: methyl radical, [CH3] + [CH2]C(Br)c1ccc([N+](=O)[O-])cc1 | 370
C-H: C[CH]C(Br)c1ccc([N+](=O)[O-])cc1 + hydrogen atom, [H] | 401
C-H: [CH2]CC(Br)c1ccc([N+](=O)[O-])cc1 + hydrogen atom, [H] | 427
C-C: CC[CH]Br + O=[N+]([O-])c1cc[c]cc1 | 427
C-H: CCC(Br)c1[c]cc([N+](=O)[O-])cc1 + hydrogen atom, [H] | 475
C-H: CCC(Br)c1c[c]c([N+](=O)[O-])cc1 + hydrogen atom, [H] | 484

C#CC1CCC(C(C)=O)CC1S(C)(=O)=O:

C-S: C#CC1CCC(C(C)=O)CC1[S](=O)=O + methyl radical, [CH3] | 297
C-S: C#CC1[CH]CC(C(C)=O)CC1 + C[S](=O)=O | 299
C-C: C#CC1CC[CH]CC1S(C)(=O)=O + acetyl radical, C[C]=O | 344
C-C: C#CC1CCC([C]=O)CC1S(C)(=O)=O + methyl radical, [CH3] | 354
C-H: C#C[C]1CCC(C(C)=O)CC1S(C)(=O)=O + hydrogen atom, [H] | 361
C-H: C#CC1CC[C](C(C)=O)CC1S(C)(=O)=O + hydrogen atom, [H] | 374
C-H: C#CC1CCC(C([CH2])=O)CC1S(C)(=O)=O + hydrogen atom, [H] | 404
C-H: C#CC1CCC(C(C)=O)C[C]1S(C)(=O)=O + hydrogen atom, [H] | 404
C-H: C#CC1C[CH]C(C(C)=O)CC1S(C)(=O)=O + hydrogen atom, [H] | 416
C-H: C#CC1CCC(C(C)=O)[CH]C1S(C)(=O)=O + hydrogen atom, [H] | 416
C-H: C#CC1[CH]CC(C(C)=O)CC1S(C)(=O)=O + hydrogen atom, [H] | 420
C-H: C#CC1CCC(C(C)=O)CC1S([CH2])(=O)=O + hydrogen atom, [H] | 436
C-C: [C]#C + CC(=O)C1CC[CH]C(S(C)(=O)=O)C1 | 508
C-H: [C]#CC1CCC(C(C)=O)CC1S(C)(=O)=O + hydrogen atom, [H] | 560

CCCC(=O)OCC(C)=O:

C-C: [CH2]OC(=O)CCC + acetyl radical, C[C]=O | 342
C-O: CCCC([O])=O + [CH2]C(C)=O | 343
C-C: CCCC(=O)OC[C]=O + methyl radical, [CH3] | 357
C-C: ethyl radical, [CH2]C + [CH2]C(=O)OCC(C)=O | 359
C-H: CCCC(=O)O[CH]C(C)=O + hydrogen atom, [H] | 375
C-C: methyl radical, [CH3] + [CH2]CC(=O)OCC(C)=O | 375
C-H: CC[CH]C(=O)OCC(C)=O + hydrogen atom, [H] | 395
C-C: [CH2]CC + CC(=O)CO[C]=O | 400
C-H: [CH2]C(=O)COC(=O)CCC + hydrogen atom, [H] | 405
C-H: C[CH]CC(=O)OCC(C)=O + hydrogen atom, [H] | 415
C-O: CCC[C]=O + CC(=O)C[O] | 415
C-H: [CH2]CCC(=O)OCC(C)=O + hydrogen atom, [H] | 425

O=CCOC(=O)CC=O:

C-C: [CH2]C(=O)OCC=O + formyl radical, [CH]=O | 326
C-C: formyl radical, [CH]=O + [CH2]OC(=O)CC=O | 341
C-O: [CH2]C=O + [O]C(=O)CC=O | 342
C-C: O=[C]OCC=O + [CH2]C=O | 362
C-H: O=C[CH]OC(=O)CC=O + hydrogen atom, [H] | 375
C-H: O=[C]COC(=O)CC=O + hydrogen atom, [H] | 377
C-H: O=[C]CC(=O)OCC=O + hydrogen atom, [H] | 377
C-H: O=C[CH]C(=O)OCC=O + hydrogen atom, [H] | 382
C-O: [O]CC=O + O=[C]CC=O | 420

CCOC(=S)CBr:

C-Br: [CH2]C(=S)OCC + bromine atom, [Br] | 241
C-O: ethyl radical, [CH2]C + [O]C(=S)CBr | 269
C-C: CCO[C]=S + [CH2]Br | 362
C-H: CCOC(=S)[CH]Br + hydrogen atom, [H] | 363
C-C: methyl radical, [CH3] + [CH2]OC(=S)CBr | 379
C-O: CC[O] + S=[C]CBr | 404
C-H: C[CH]OC(=S)CBr + hydrogen atom, [H] | 408
C-H: [CH2]COC(=S)CBr + hydrogen atom, [H] | 431

CCCCCCCCc1ccccc1:

C-C: [CH2]CCCCCC + benzyl radical, [CH2]c1ccccc1 | 322
C-C: ethyl radical, [CH2]C + [CH2]CCCCCc1ccccc1 | 368
C-H: CCCCCCC[CH]c1ccccc1 + hydrogen atom, [H] | 369
C-C: [CH2]CCC + [CH2]CCCc1ccccc1 | 369
C-C: [CH2]CC + [CH2]CCCCc1ccccc1 | 370
C-C: [CH2]CCCC + [CH2]CCc1ccccc1 | 371
C-C: methyl radical, [CH3] + [CH2]CCCCCCc1ccccc1 | 372
C-C: [CH2]CCCCC + [CH2]Cc1ccccc1 | 373
C-H: CCCC[CH]CCCc1ccccc1 + hydrogen atom, [H] | 410
C-H: CC[CH]CCCCCc1ccccc1 + hydrogen atom, [H] | 412
C-H: C[CH]CCCCCCc1ccccc1 + hydrogen atom, [H] | 412
C-H: CCC[CH]CCCCc1ccccc1 + hydrogen atom, [H] | 413
C-H: CCCCC[CH]CCc1ccccc1 + hydrogen atom, [H] | 414
C-H: CCCCCC[CH]Cc1ccccc1 + hydrogen atom, [H] | 414
C-H: [CH2]CCCCCCCc1ccccc1 + hydrogen atom, [H] | 424
C-C: [CH2]CCCCCCC + phenyl radical, [c]1ccccc1 | 428
C-H: CCCCCCCCc1[c]cccc1 + hydrogen atom, [H] | 470
C-H: CCCCCCCCc1c[c]ccc1 + hydrogen atom, [H] | 471
C-H: CCCCCCCCc1cc[c]cc1 + hydrogen atom, [H] | 472

CN(C)C1CCNN1C:

C-N: CN(C)C1CCN[N]1 + methyl radical, [CH3] | 263
C-N: C[N]C + CN1[CH]CCN1 | 315
N-H: CN(C)C1CC[N]N1C + hydrogen atom, [H] | 317
C-N: methyl radical, [CH3] + C[N]C1CCNN1C | 330
C-H: CN(C)[C]1CCNN1C + hydrogen atom, [H] | 379
C-H: [CH2]N(C)C1CCNN1C + hydrogen atom, [H] | 387
C-H: [CH2]N1NCCC1N(C)C + hydrogen atom, [H] | 389
C-H: CN(C)C1C[CH]NN1C + hydrogen atom, [H] | 390
C-H: CN(C)C1[CH]CNN1C + hydrogen atom, [H] | 409